**Proton affinities, calculated (isolated molecules, 298.15 K, machine-learned potential, ±0.5 kcal/mol)**

**C=CCC=CC(=O)O**

| ion formed | atom | proton affinity (kcal/mol) |
| --- | --- | --- |
| C=CCC=CC(O)=[OH+] | O | 198.7 |

**COC(=O)C1CC(C2CC2)CCC1Cl**

| ion formed | atom | proton affinity (kcal/mol) |
| --- | --- | --- |
| COC(=[OH+])C1CC(C2CC2)CCC1Cl | O | 205.8 |
| C[OH+]C(=O)C1CC(C2CC2)CCC1Cl | O | 186.6 |

**C1CSCCSC1**

| ion formed | atom | proton affinity (kcal/mol) |
| --- | --- | --- |
| C1CSCC[SH+]C1 | S | 203.7 |

**C#CCC(=O)C(=O)CC#CC**

| ion formed | atom | proton affinity (kcal/mol) |
| --- | --- | --- |
| C#CCC(=O)C(=[OH+])CC#CC | O | 193.3 |
| C#CCC(=[OH+])C(=O)CC#CC | O | 191.5 |

**N#CC=C=Cc1ccc(C#N)cc1**

| ion formed | atom | proton affinity (kcal/mol) |
| --- | --- | --- |
| N#CC=C=Cc1ccc(C#[NH+])cc1 | N | 192.9 |
| N#Cc1ccc(C=C=CC#[NH+])cc1 | N | 189.6 |